**Isomers of C13H15NO2, computed (gas phase, 298.15 K, from a machine-learned potential, ±0.011 eV)**

isomer	enthalpy above the lowest of these (eV)
COc1ccc(/C=C/C=C/NC(C)=O)cc1	0.000
COc1ccc(/C=C/C=C\NC(C)=O)cc1	0.015
COc1ccc(/C=C\C=C/NC(C)=O)cc1	0.062
COc1ccc(/C=C\C=C\NC(C)=O)cc1	0.085